Bond lengths and angles, calculated (gas phase, atoms numbered as in the SMILES, hydrogens last):

C=CO[C@@H](/C=C/c1ccco1)Oc1ccccc1:

{"bond": "C1=C2", "length_angstrom": 1.328}
{"bond": "C2-O3", "length_angstrom": 1.369}
{"bond": "O3-C4", "length_angstrom": 1.416}
{"bond": "C4-C5", "length_angstrom": 1.496}
{"bond": "C5=C6", "length_angstrom": 1.337}
{"bond": "C6-C7", "length_angstrom": 1.442}
{"bond": "C7:C8", "length_angstrom": 1.363}
{"bond": "C8:C9", "length_angstrom": 1.428}
{"bond": "C9:C10", "length_angstrom": 1.355}
{"bond": "C10:O11", "length_angstrom": 1.359}
{"bond": "C4-O12", "length_angstrom": 1.399}
{"bond": "O12-C13", "length_angstrom": 1.374}
{"bond": "C13:C14", "length_angstrom": 1.393}
{"bond": "C14:C15", "length_angstrom": 1.386}
{"bond": "C15:C16", "length_angstrom": 1.393}
{"bond": "C16:C17", "length_angstrom": 1.387}
{"bond": "C17:C18", "length_angstrom": 1.394}
{"bond": "O11:C7", "length_angstrom": 1.364}
{"bond": "C18:C13", "length_angstrom": 1.391}
{"bond": "C1-H19", "length_angstrom": 1.079}
{"bond": "C1-H20", "length_angstrom": 1.077}
{"bond": "C2-H21", "length_angstrom": 1.082}
{"bond": "C4-H22", "length_angstrom": 1.092}
{"bond": "C5-H23", "length_angstrom": 1.082}
{"bond": "C6-H24", "length_angstrom": 1.081}
{"bond": "C8-H25", "length_angstrom": 1.076}
{"bond": "C9-H26", "length_angstrom": 1.075}
{"bond": "C10-H27", "length_angstrom": 1.074}
{"bond": "C14-H28", "length_angstrom": 1.080}
{"bond": "C15-H29", "length_angstrom": 1.081}
{"bond": "C16-H30", "length_angstrom": 1.080}
{"bond": "C17-H31", "length_angstrom": 1.081}
{"bond": "C18-H32", "length_angstrom": 1.079}

{"angle": "C1-C2-O3", "value_degrees": 121.0}
{"angle": "C2-O3-C4", "value_degrees": 115.2}
{"angle": "O3-C4-C5", "value_degrees": 111.4}
{"angle": "O3-C4-O12", "value_degrees": 112.2}
{"angle": "C5-C4-O12", "value_degrees": 108.8}
{"angle": "C4-C5-C6", "value_degrees": 124.1}
{"angle": "C5-C6-C7", "value_degrees": 124.3}
{"angle": "C6-C7-C8", "value_degrees": 131.6}
{"angle": "C6-C7-O11", "value_degrees": 118.5}
{"angle": "C8-C7-O11", "value_degrees": 109.9}
{"angle": "C7-C8-C9", "value_degrees": 106.5}
{"angle": "C8-C9-C10", "value_degrees": 105.9}
{"angle": "C9-C10-O11", "value_degrees": 110.8}
{"angle": "C10-O11-C7", "value_degrees": 106.9}

C=CO[C@@H](/C=C\c1ccco1)[S@](C)=O:

{"bond": "C1=C2", "length_angstrom": 1.331}
{"bond": "C2-O3", "length_angstrom": 1.364}
{"bond": "O3-C4", "length_angstrom": 1.414}
{"bond": "C4-C5", "length_angstrom": 1.483}
{"bond": "C5=C6", "length_angstrom": 1.343}
{"bond": "C6-C7", "length_angstrom": 1.441}
{"bond": "C7:C8", "length_angstrom": 1.365}
{"bond": "C8:C9", "length_angstrom": 1.427}
{"bond": "C9:C10", "length_angstrom": 1.356}
{"bond": "C10:O11", "length_angstrom": 1.358}
{"bond": "C4-S12", "length_angstrom": 1.860}
{"bond": "S12-C13", "length_angstrom": 1.796}
{"bond": "S12=O14", "length_angstrom": 1.479}
{"bond": "O11:C7", "length_angstrom": 1.364}
{"bond": "C1-H15", "length_angstrom": 1.078}
{"bond": "C1-H16", "length_angstrom": 1.078}
{"bond": "C2-H17", "length_angstrom": 1.080}
{"bond": "C4-H18", "length_angstrom": 1.089}
{"bond": "C5-H19", "length_angstrom": 1.082}
{"bond": "C6-H20", "length_angstrom": 1.083}
{"bond": "C8-H21", "length_angstrom": 1.076}
{"bond": "C9-H22", "length_angstrom": 1.075}
{"bond": "C10-H23", "length_angstrom": 1.074}
{"bond": "C13-H24", "length_angstrom": 1.088}
{"bond": "C13-H25", "length_angstrom": 1.087}
{"bond": "C13-H26", "length_angstrom": 1.088}

{"angle": "C1-C2-O3", "value_degrees": 127.5}
{"angle": "C2-O3-C4", "value_degrees": 116.1}
{"angle": "O3-C4-C5", "value_degrees": 112.7}
{"angle": "O3-C4-S12", "value_degrees": 103.9}
{"angle": "C5-C4-S12", "value_degrees": 112.1}
{"angle": "C4-C5-C6", "value_degrees": 126.7}
{"angle": "C5-C6-C7", "value_degrees": 129.2}
{"angle": "C6-C7-C8", "value_degrees": 130.1}
{"angle": "C6-C7-O11", "value_degrees": 120.3}
{"angle": "C8-C7-O11", "value_degrees": 109.7}
{"angle": "C7-C8-C9", "value_degrees": 106.6}
{"angle": "C8-C9-C10", "value_degrees": 105.9}
{"angle": "C9-C10-O11", "value_degrees": 110.8}
{"angle": "C10-O11-C7", "value_degrees": 107.0}

C=CO[C@@H](/C=C/c1ccco1)SC:

{"bond": "C1=C2", "length_angstrom": 1.332}
{"bond": "C2-O3", "length_angstrom": 1.361}
{"bond": "O3-C4", "length_angstrom": 1.418}
{"bond": "C4-C5", "length_angstrom": 1.494}
{"bond": "C5=C6", "length_angstrom": 1.338}
{"bond": "C6-C7", "length_angstrom": 1.442}
{"bond": "C7:C8", "length_angstrom": 1.363}
{"bond": "C8:C9", "length_angstrom": 1.429}
{"bond": "C9:C10", "length_angstrom": 1.355}
{"bond": "C10:O11", "length_angstrom": 1.359}
{"bond": "C4-S12", "length_angstrom": 1.810}
{"bond": "S12-C13", "length_angstrom": 1.800}
{"bond": "O11:C7", "length_angstrom": 1.364}
{"bond": "C1-H14", "length_angstrom": 1.078}
{"bond": "C1-H15", "length_angstrom": 1.078}
{"bond": "C2-H16", "length_angstrom": 1.080}
{"bond": "C4-H17", "length_angstrom": 1.094}
{"bond": "C5-H18", "length_angstrom": 1.083}
{"bond": "C6-H19", "length_angstrom": 1.082}
{"bond": "C8-H20", "length_angstrom": 1.076}
{"bond": "C9-H21", "length_angstrom": 1.075}
{"bond": "C10-H22", "length_angstrom": 1.074}
{"bond": "C13-H23", "length_angstrom": 1.087}
{"bond": "C13-H24", "length_angstrom": 1.087}
{"bond": "C13-H25", "length_angstrom": 1.087}

{"angle": "C1-C2-O3", "value_degrees": 128.2}
{"angle": "C2-O3-C4", "value_degrees": 116.9}
{"angle": "O3-C4-C5", "value_degrees": 113.1}
{"angle": "O3-C4-S12", "value_degrees": 108.6}
{"angle": "C5-C4-S12", "value_degrees": 111.2}
{"angle": "C4-C5-C6", "value_degrees": 123.8}
{"angle": "C5-C6-C7", "value_degrees": 124.6}
{"angle": "C6-C7-C8", "value_degrees": 131.6}
{"angle": "C6-C7-O11", "value_degrees": 118.5}
{"angle": "C8-C7-O11", "value_degrees": 109.8}
{"angle": "C7-C8-C9", "value_degrees": 106.5}
{"angle": "C8-C9-C10", "value_degrees": 105.9}
{"angle": "C9-C10-O11", "value_degrees": 110.8}
{"angle": "C10-O11-C7", "value_degrees": 106.9}

C=CO[C@@H](/C=C\c1ccco1)SC:

{"bond": "C1=C2", "length_angstrom": 1.333}
{"bond": "C2-O3", "length_angstrom": 1.361}
{"bond": "O3-C4", "length_angstrom": 1.424}
{"bond": "C4-C5", "length_angstrom": 1.494}
{"bond": "C5=C6", "length_angstrom": 1.340}
{"bond": "C6-C7", "length_angstrom": 1.446}
{"bond": "C7:C8", "length_angstrom": 1.366}
{"bond": "C8:C9", "length_angstrom": 1.428}
{"bond": "C9:C10", "length_angstrom": 1.356}
{"bond": "C10:O11", "length_angstrom": 1.356}
{"bond": "C4-S12", "length_angstrom": 1.801}
{"bond": "S12-C13", "length_angstrom": 1.802}
{"bond": "O11:C7", "length_angstrom": 1.368}
{"bond": "C1-H14", "length_angstrom": 1.078}
{"bond": "C1-H15", "length_angstrom": 1.078}
{"bond": "C2-H16", "length_angstrom": 1.080}
{"bond": "C4-H17", "length_angstrom": 1.094}
{"bond": "C5-H18", "length_angstrom": 1.082}
{"bond": "C6-H19", "length_angstrom": 1.082}
{"bond": "C8-H20", "length_angstrom": 1.076}
{"bond": "C9-H21", "length_angstrom": 1.075}
{"bond": "C10-H22", "length_angstrom": 1.074}
{"bond": "C13-H23", "length_angstrom": 1.087}
{"bond": "C13-H24", "length_angstrom": 1.086}
{"bond": "C13-H25", "length_angstrom": 1.089}

{"angle": "C1-C2-O3", "value_degrees": 128.3}
{"angle": "C2-O3-C4", "value_degrees": 116.1}
{"angle": "O3-C4-C5", "value_degrees": 110.7}
{"angle": "O3-C4-S12", "value_degrees": 108.1}
{"angle": "C5-C4-S12", "value_degrees": 109.4}
{"angle": "C4-C5-C6", "value_degrees": 125.6}
{"angle": "C5-C6-C7", "value_degrees": 126.3}
{"angle": "C6-C7-C8", "value_degrees": 135.2}
{"angle": "C6-C7-O11", "value_degrees": 115.2}
{"angle": "C8-C7-O11", "value_degrees": 109.6}
{"angle": "C7-C8-C9", "value_degrees": 106.5}
{"angle": "C8-C9-C10", "value_degrees": 106.1}
{"angle": "C9-C10-O11", "value_degrees": 110.8}
{"angle": "C10-O11-C7", "value_degrees": 107.1}

C=CO[C@@H](/C=C\c1ccco1)c1ccc(F)cc1:

{"bond": "C1=C2", "length_angstrom": 1.333}
{"bond": "C2-O3", "length_angstrom": 1.357}
{"bond": "O3-C4", "length_angstrom": 1.427}
{"bond": "C4-C5", "length_angstrom": 1.499}
{"bond": "C5=C6", "length_angstrom": 1.340}
{"bond": "C6-C7", "length_angstrom": 1.444}
{"bond": "C7:C8", "length_angstrom": 1.364}
{"bond": "C8:C9", "length_angstrom": 1.428}
{"bond": "C9:C10", "length_angstrom": 1.355}
{"bond": "C10:O11", "length_angstrom": 1.361}
{"bond": "C4-C12", "length_angstrom": 1.516}
{"bond": "C12:C13", "length_angstrom": 1.393}
{"bond": "C13:C14", "length_angstrom": 1.390}
{"bond": "C14:C15", "length_angstrom": 1.383}
{"bond": "C15-F16", "length_angstrom": 1.344}
{"bond": "C15:C17", "length_angstrom": 1.383}
{"bond": "C17:C18", "length_angstrom": 1.390}
{"bond": "O11:C7", "length_angstrom": 1.367}
{"bond": "C18:C12", "length_angstrom": 1.392}
{"bond": "C1-H19", "length_angstrom": 1.078}
{"bond": "C1-H20", "length_angstrom": 1.078}
{"bond": "C2-H21", "length_angstrom": 1.081}
{"bond": "C4-H22", "length_angstrom": 1.089}
{"bond": "C5-H23", "length_angstrom": 1.083}
{"bond": "C6-H24", "length_angstrom": 1.083}
{"bond": "C8-H25", "length_angstrom": 1.076}
{"bond": "C9-H26", "length_angstrom": 1.075}
{"bond": "C10-H27", "length_angstrom": 1.074}
{"bond": "C13-H28", "length_angstrom": 1.082}
{"bond": "C14-H29", "length_angstrom": 1.080}
{"bond": "C17-H30", "length_angstrom": 1.080}
{"bond": "C18-H31", "length_angstrom": 1.081}

{"angle": "C1-C2-O3", "value_degrees": 128.2}
{"angle": "C2-O3-C4", "value_degrees": 116.6}
{"angle": "O3-C4-C5", "value_degrees": 105.1}
{"angle": "O3-C4-C12", "value_degrees": 111.8}
{"angle": "C5-C4-C12", "value_degrees": 110.1}
{"angle": "C4-C5-C6", "value_degrees": 127.9}
{"angle": "C5-C6-C7", "value_degrees": 129.9}
{"angle": "C6-C7-C8", "value_degrees": 129.8}
{"angle": "C6-C7-O11", "value_degrees": 120.7}
{"angle": "C8-C7-O11", "value_degrees": 109.5}
{"angle": "C7-C8-C9", "value_degrees": 106.8}
{"angle": "C8-C9-C10", "value_degrees": 105.9}
{"angle": "C9-C10-O11", "value_degrees": 110.7}
{"angle": "C10-O11-C7", "value_degrees": 107.0}

C=CO[C@@H](/C=C/c1ccco1)c1ccc(N)cc1:

{"bond": "C1=C2", "length_angstrom": 1.333}
{"bond": "C2-O3", "length_angstrom": 1.357}
{"bond": "O3-C4", "length_angstrom": 1.431}
{"bond": "C4-C5", "length_angstrom": 1.501}
{"bond": "C5=C6", "length_angstrom": 1.337}
{"bond": "C6-C7", "length_angstrom": 1.443}
{"bond": "C7:C8", "length_angstrom": 1.363}
{"bond": "C8:C9", "length_angstrom": 1.429}
{"bond": "C9:C10", "length_angstrom": 1.355}
{"bond": "C10:O11", "length_angstrom": 1.359}
{"bond": "C4-C12", "length_angstrom": 1.506}
{"bond": "C12:C13", "length_angstrom": 1.392}
{"bond": "C13:C14", "length_angstrom": 1.387}
{"bond": "C14:C15", "length_angstrom": 1.397}
{"bond": "C15-N16", "length_angstrom": 1.397}
{"bond": "C15:C17", "length_angstrom": 1.396}
{"bond": "C17:C18", "length_angstrom": 1.389}
{"bond": "O11:C7", "length_angstrom": 1.364}
{"bond": "C18:C12", "length_angstrom": 1.391}
{"bond": "C1-H19", "length_angstrom": 1.078}
{"bond": "C1-H20", "length_angstrom": 1.078}
{"bond": "C2-H21", "length_angstrom": 1.081}
{"bond": "C4-H22", "length_angstrom": 1.097}
{"bond": "C5-H23", "length_angstrom": 1.083}
{"bond": "C6-H24", "length_angstrom": 1.083}
{"bond": "C8-H25", "length_angstrom": 1.076}
{"bond": "C9-H26", "length_angstrom": 1.075}
{"bond": "C10-H27", "length_angstrom": 1.074}
{"bond": "C13-H28", "length_angstrom": 1.081}
{"bond": "C14-H29", "length_angstrom": 1.083}
{"bond": "N16-H30", "length_angstrom": 1.006}
{"bond": "N16-H31", "length_angstrom": 1.006}
{"bond": "C17-H32", "length_angstrom": 1.082}
{"bond": "C18-H33", "length_angstrom": 1.083}

{"angle": "C1-C2-O3", "value_degrees": 128.4}
{"angle": "C2-O3-C4", "value_degrees": 116.9}
{"angle": "O3-C4-C5", "value_degrees": 105.2}
{"angle": "O3-C4-C12", "value_degrees": 112.4}
{"angle": "C5-C4-C12", "value_degrees": 114.0}
{"angle": "C4-C5-C6", "value_degrees": 124.5}
{"angle": "C5-C6-C7", "value_degrees": 124.6}
{"angle": "C6-C7-C8", "value_degrees": 131.5}
{"angle": "C6-C7-O11", "value_degrees": 118.7}
{"angle": "C8-C7-O11", "value_degrees": 109.8}
{"angle": "C7-C8-C9", "value_degrees": 106.5}
{"angle": "C8-C9-C10", "value_degrees": 105.9}
{"angle": "C9-C10-O11", "value_degrees": 110.8}
{"angle": "C10-O11-C7", "value_degrees": 107.0}